# Calculated conformers (gas phase, atoms numbered as in the SMILES, hydrogens last, ±0.004 eV)

## C#C[C@H](Oc1nc(/C=N/O)no1)c1cncc(CN)c1[N+](=O)[O-]

conformer,shape,ΔE (eV)
1,C2-C3-O4-C5 88°; C3-O4-C5-N6 -1°; N6-C7-C8-N9 0°; C8-N9-O10-H27 -180°; C2-C3-C13-C14 32°,0.000
2,C2-C3-O4-C5 88°; C3-O4-C5-N6 -2°; N6-C7-C8-N9 0°; C8-N9-O10-H27 -180°; C2-C3-C13-C14 30°,0.002
3,C2-C3-O4-C5 155°; C3-O4-C5-N6 -2°; N6-C7-C8-N9 2°; C8-N9-O10-H27 -179°; C2-C3-C13-C14 -134°,0.010
4,C2-C3-O4-C5 155°; C3-O4-C5-N6 -2°; N6-C7-C8-N9 1°; C8-N9-O10-H27 -179°; C2-C3-C13-C14 -133°,0.012
5,C2-C3-O4-C5 -64°; C3-O4-C5-N6 -3°; N6-C7-C8-N9 0°; C8-N9-O10-H27 179°; C2-C3-C13-C14 5°,0.084

## C#C[C@H](Oc1nc(/C=N\O)no1)c1cncc(CN)c1[N+](=O)[O-]

conformer,shape,ΔE (eV)
1,C2-C3-O4-C5 164°; C3-O4-C5-N6 -1°; N6-C7-C8-N9 179°; C8-N9-O10-H27 0°; C2-C3-C13-C14 53°; hydrogen bond O10-H···N11 1.83 Å,0.000
2,C2-C3-O4-C5 166°; C3-O4-C5-N6 -2°; N6-C7-C8-N9 -1°; C8-N9-O10-H27 180°; C2-C3-C13-C14 69°,0.036
3,C2-C3-O4-C5 -64°; C3-O4-C5-N6 0°; N6-C7-C8-N9 2°; C8-N9-O10-H27 0°; C2-C3-C13-C14 2°; hydrogen bond O10-H···N6 1.84 Å,0.057
4,C2-C3-O4-C5 82°; C3-O4-C5-N6 2°; N6-C7-C8-N9 0°; C8-N9-O10-H27 179°; C2-C3-C13-C14 -5°,0.065
5,C2-C3-O4-C5 -66°; C3-O4-C5-N6 -5°; N6-C7-C8-N9 -12°; C8-N9-O10-H27 -179°; C2-C3-C13-C14 5°,0.087

## OCC/C(=N/O)[C@H](O)Cc1ncnc2nnc(F)c(CO)c12

conformer,shape,ΔE (eV)
1,H23-O1-C2-C3 63°; O1-C2-C3-C4 -63°; C2-C3-C4-N5 -12°; C4-N5-O6-H28 178°; C3-C4-C7-O8 16°; hydrogen bond O21-H···O8 1.86 Å,0.000
2,H23-O1-C2-C3 -25°; O1-C2-C3-C4 61°; C2-C3-C4-N5 -86°; C4-N5-O6-H28 177°; C3-C4-C7-O8 -23°; hydrogen bond O1-H···N5 2.21 Å; hydrogen bond O8-H···N11 2.15 Å,0.073
3,H23-O1-C2-C3 64°; O1-C2-C3-C4 -67°; C2-C3-C4-N5 12°; C4-N5-O6-H28 -178°; C3-C4-C7-O8 -112°; hydrogen bond O1-H···N5 2.16 Å; hydrogen bond O8-H···O6 2.11 Å,0.081
4,H23-O1-C2-C3 -172°; O1-C2-C3-C4 -58°; C2-C3-C4-N5 126°; C4-N5-O6-H28 -171°; C3-C4-C7-O8 -119°; hydrogen bond O8-H···O6 2.00 Å,0.118
5,H23-O1-C2-C3 175°; O1-C2-C3-C4 -79°; C2-C3-C4-N5 -119°; C4-N5-O6-H28 -178°; C3-C4-C7-O8 -134°; hydrogen bond O8-H···O6 1.97 Å,0.119

## CSC[C@H](OC(C)=O)C(=O)O

conformer,shape,ΔE (eV)
1,C1-S2-C3-C4 -75°; S2-C3-C4-O5 -68°; C3-C4-O5-C6 169°; C4-O5-C6-C7 178°; C3-C4-C9-O10 102°,0.000
2,C1-S2-C3-C4 85°; S2-C3-C4-O5 -66°; C3-C4-O5-C6 173°; C4-O5-C6-C7 179°; C3-C4-C9-O10 -77°,0.026